# Reaction enthalpies from bond strengths (computed, isolated molecules, 298.15 K, bond dissociation enthalpies in kcal/mol, ±0.6 kcal/mol)

Nc1ccc(CC(=O)OCB(O)O)cc1 + O → Nc1ccc(CC(=O)O)cc1 + OCB(O)O
Broken: C-O in Nc1ccc(CC(=O)OCB(O)O)cc1 98.2, O-H in O 118.6
Formed: C-O in Nc1ccc(CC(=O)O)cc1 108.7, O-H in OCB(O)O 102.9
ΔH = 216.8 - 211.6 = 5.2 kcal/mol

Nc1ccc(CC(=O)OCC(F)(F)F)cc1 + O → NO + O=C(Cc1ccccc1)OCC(F)(F)F
Broken: N-C in Nc1ccc(CC(=O)OCC(F)(F)F)cc1 104.6, O-H in O 118.6
Formed: N-O in NO 63.6, C-H in O=C(Cc1ccccc1)OCC(F)(F)F 113.0
ΔH = 223.2 - 176.6 = 46.6 kcal/mol